# Enthalpies of isomers (calculated, gas phase, 298.15 K)

## C5H4N6O3 (±3 kJ/mol)

| isomer | enthalpy above the lowest of these (kJ/mol) |
| --- | --- |
| O=C(Nc1cnon1)Nc1ncon1 | 0 |
| O=C(Nc1nocc1O)n1ncnn1 | 3 |

## C19H21FN2O2 (±1.4 kJ/mol)

| isomer | enthalpy above the lowest of these (kJ/mol) |
| --- | --- |
| C#Cc1c(F)cc(CC[C@@H]2CC[C@@H](C(N)=O)[C@@H]3C[C@H]23)cc1C(N)=O | 7 |
| C#Cc1c(F)cc(CC[C@@H]2CC[C@@H](C(N)=O)[C@H]3C[C@H]23)cc1C(N)=O | 121 |
| C#Cc1c(F)cc(CC[C@@H]2CC[C@@H](C(N)=O)[C@@H]3C[C@@H]23)cc1C(N)=O | 118 |
| C#Cc1c(F)cc(CC[C@@H]2CC[C@@H](C(N)=O)[C@H]3C[C@@H]23)cc1C(N)=O | 0 |

## C6H13NO2S (±1.9 kJ/mol)

| isomer | enthalpy above the lowest of these (kJ/mol) |
| --- | --- |
| CSCNC(=O)CCCO | 0 |
| CCCN(C=O)C[S@@](C)=O | 86 |
| CN(C)[C@@]1(CO)C[C@]1(O)S | 187 |
| CCS(=O)(=O)NCC1CC1 | 125 |
| C[C@@H]1CNC[C@H]1S(C)(=O)=O | 65 |

## C15H17ClO (±3 kJ/mol)

| isomer | enthalpy above the lowest of these (kJ/mol) |
| --- | --- |
| C=CO[C@@H](/C=C/C1CCC1)c1ccc(Cl)cc1 | 4 |
| C=C(CO/C=C\C1CCC1)c1ccc(Cl)cc1 | 0 |
| C=C[C@@H](O/C=C/C1CCC1)c1ccc(Cl)cc1 | 9 |

## C7H7BrOS (±0.8 kJ/mol)

| isomer | enthalpy above the lowest of these (kJ/mol) |
| --- | --- |
| O/C(=C/c1cccs1)CBr | 12 |
| O/C(=C\c1cccs1)CBr | 0 |

## C14H20N6O (±1.3 kJ/mol)

| isomer | enthalpy above the lowest of these (kJ/mol) |
| --- | --- |
| N[C@H]1CC[C@H](Cc2c[nH]cc2CC(=O)c2nnn[nH]2)CC1 | 0 |
| N[C@H]1CC[C@@H](Cc2c[nH]cc2CC(=O)c2nnn[nH]2)CC1 | 2 |

## C8H9NO (±0.8 kJ/mol)

| isomer | enthalpy above the lowest of these (kJ/mol) |
| --- | --- |
| Cc1ccc(/C=N/O)cc1 | 0 |
| Cc1ccc(/C=N\O)cc1 | 9 |

## C14H21N3S (±3 kJ/mol)

| isomer | enthalpy above the lowest of these (kJ/mol) |
| --- | --- |
| N[C@@H]1[C@@H]2CCCC[C@@H]2CS[C@H]1/C=C/c1c[nH]cn1 | 52 |
| c1ncnc(CC[C@@H]2CCC[C@@H]3SCCC[C@@H]23)n1 | 0 |